Geometry, computed (gas phase, Å, at the energy minimum):

31
C13H16O2
H 0.016 0.620 4.030
H 1.538 -0.245 3.802
C 1.628 -0.054 1.035
H 2.094 2.038 -3.085
C 0.871 0.500 3.365
H -0.246 0.830 1.576
C -0.342 -1.256 2.066
H -0.017 -1.674 -2.735
H 1.408 1.447 3.325
C -0.899 -1.660 0.735
H 2.180 0.885 0.997
C -0.984 0.026 -1.862
H 0.281 3.177 -1.841
H -3.107 -0.267 -1.573
H 2.307 -0.833 1.387
C -0.886 1.394 -1.605
H 0.313 -2.053 2.416
C 0.217 2.117 -2.044
H 1.935 -0.390 -3.540
O -0.520 -2.610 0.084
H 1.327 -0.304 0.017
O -2.763 -0.187 0.936
H -2.150 -1.766 -1.716
C 0.043 -0.609 -2.556
C 1.145 0.114 -3.000
C 0.432 0.069 1.972
H -1.174 -1.132 2.762
C -2.164 -0.751 -1.326
C 1.235 1.477 -2.744
C -2.042 -0.794 0.177
H -1.675 1.891 -1.055

Structure: CC(C)CC(=O)C(=O)Cc1ccccc1

28
C11H14O3
H 3.066 1.216 -0.100
C 1.763 -2.462 -1.356
O 1.435 0.891 1.906
C -1.668 0.379 0.549
H 0.149 -2.184 -2.874
H -1.426 -1.338 1.836
C -1.239 -1.061 0.797
H 3.241 -1.532 0.075
C -3.160 0.553 0.796
H 1.889 -3.524 -1.250
H -1.230 2.370 1.250
H -1.461 0.633 -0.495
H -3.403 0.325 1.836
H -3.738 -0.119 0.163
H -3.480 1.574 0.590
C 1.976 -0.250 -1.133
C 0.885 -1.836 -2.174
H -1.802 -1.744 0.160
C -0.882 1.354 1.440
C 0.585 1.298 1.145
C 1.030 1.829 -0.228
H -1.028 1.110 2.493
C 2.257 1.178 -0.827
H -0.179 -1.217 0.595
H 2.531 1.733 -1.722
C 2.473 -1.424 -0.669
O 0.995 -0.485 -2.052
O 0.421 2.732 -0.751

Structure: CC(C)CC(=O)C(=O)Cc1ccco1

21
C7H10O4
H 2.325 -1.554 0.226
C 1.360 0.294 -0.057
H -4.504 -0.949 -0.692
H 4.168 -1.161 -1.435
O -2.505 -0.004 -1.214
C -0.949 1.022 0.856
H 4.118 0.175 -0.281
H -0.537 1.537 1.727
C -2.977 -0.052 -0.109
C -0.010 -0.104 0.510
H -2.991 1.318 1.493
H 1.657 -1.331 -1.355
H -0.936 1.745 0.043
C -2.347 0.515 1.134
O -0.270 -1.272 0.688
O -4.170 -0.619 0.151
H 3.445 0.385 -1.887
H -2.350 -0.262 1.896
O 1.680 1.462 -0.047
C 3.569 -0.327 -1.075
C 2.225 -0.818 -0.574

Structure: CCC(=O)C(=O)CCC(=O)O

23
C8H12O3
H -1.021 -2.074 -0.168
C 2.033 0.435 0.227
H -2.978 -3.163 -1.314
H -0.542 2.634 0.868
O 1.394 -0.346 -0.448
O -1.995 0.587 -1.393
H -2.496 -1.670 0.651
H 3.850 -0.667 0.024
H 3.681 0.212 1.565
C 3.501 0.248 0.491
H 1.376 1.481 1.943
H -2.217 -1.994 -2.397
H -3.711 -1.577 -1.579
C -2.767 -2.106 -1.466
H 1.964 2.527 0.667
C 1.366 1.635 0.861
O -0.877 0.062 1.790
H 4.057 1.100 0.099
C -1.648 -0.096 -0.456
C -0.845 0.545 0.680
C -1.972 -1.553 -0.299
H -0.091 1.982 -0.708
C -0.061 1.796 0.362

Structure: CCC(=O)C(=O)CCC(C)=O